**Tautomeric equilibria (calculated, isolated molecules, 298.15 K, machine-learned potential, ±1.4 kJ/mol)**

tautomer A	tautomer B	ΔH (A to B) (kJ/mol)	ΔG (A to B) (kJ/mol)
C#CCC=NOC(C)=O	C#CCC=NOC(=C)O	92	93
CCc1ccc(S)s1	CCC1=CCC(=S)S1	35	37
COC(=O)COCC#N	COC(O)=COCC#N	109	109
NN=CC=O	N=NCC=O	45	41
NN=CC=O	N=NC=CO	34	37
N=CC(N)=O	N=CC(=N)O	44	47
O=[N+]([O-])c1cocc1S	O=[N+]([O-])C1=COCC1=S	36	37
O=C(O)C1OC1F	OC(O)=C1OC1F	163	159
CN=C(O)COC	CNC(O)=COC	44	46
CN=C(O)COC	CNC(=O)COC	-61	-64
CC(=O)COC(=O)CF	C=C(O)COC(=O)CF	43	48
CC(=O)COC(=O)CF	CC(O)=COC(O)=CF	157	159
CC(=O)COC(=O)CF	CC(O)=COC(=O)CF	36	37
CC(=O)COC(=O)CF	CC(=O)COC(O)=CF	112	115
CS(=O)C=C=CO	CS(=O)C=CC=O	-102	-99
Oc1nc(F)c[nH]1	O=c1[nH]cc(F)[nH]1	-16	-18
Oc1nc(F)c[nH]1	Oc1ncc(F)[nH]1	20	19